**Geometry and vibrations of OC[C@@H]1CC=CCC1, C7H12O, calculated (isolated molecules, Å, at the energy minimum)**

Frequencies (harmonic, cm-1): 101, 141, 189, 225, 269, 371, 380, 424, 508, 521, 661, 751, 812, 880, 906, 939, 953, 987, 992, 1055, 1064, 1091, 1118, 1139, 1165, 1181, 1216, 1270, 1292, 1308, 1342, 1369, 1378, 1399, 1412, 1423, 1427, 1481, 1486, 1503, 1513, 1703, 2984, 3001, 3007, 3015, 3023, 3054, 3064, 3083, 3098, 3152, 3174, 3844
Zero-point energy: 112.7 kcal/mol
Entropy at 298.15 K (vibrations below 60 cm^-1 counted as 60): 363.6 J/(mol K)
Rotational constants (GHz): 4.096, 1.382, 1.100

20
OC[C@@H]1CC=CCC1
C 0.2007 -0.7750 1.9455
H 0.2158 2.4895 -1.3978
C 0.3216 -1.2846 -0.4968
C 0.1585 -0.7469 -1.8897
H -1.3475 1.8339 -0.9837
H 1.3565 1.0879 0.2094
H -0.0256 1.7711 1.0553
H 1.3828 -1.4835 -0.3052
H -0.1842 -2.2495 -0.4141
O -0.3455 0.0220 2.9856
H 1.2832 -0.6919 2.0508
H -0.2584 0.8391 -3.1837
H -1.2980 -0.0863 2.9724
C -0.1330 0.5286 -2.1535
H 0.2858 -1.4436 -2.7093
H -1.3089 -0.3322 0.5060
H -0.0652 -1.8279 2.0864
C -0.2122 -0.3194 0.5574
C -0.2893 1.5733 -1.0864
C 0.2627 1.0952 0.2512